**Computed enthalpies of isomers (gas phase, 298.15 K)**

C12H18N2 (±3 kJ/mol):

isomer	enthalpy above the lowest of these (kJ/mol)
CN(C)c1cccc(NCC2CC2)c1	94
CN(C)CNc1cccc(C2CC2)c1	87
CN(C)C/C=C/c1cccc(CN)c1	58
CN(C)c1cccc(/C=C/CCN)c1	48
CN(C)[C@H]1CCN(c2ccccc2)C1	26
CC(C)(C)c1nccc(C2CCC2)n1	0

C13H7N5O4 (±4 kJ/mol):

isomer	enthalpy above the lowest of these (kJ/mol)
O=C(Oc1cc([N+](=O)[O-])ncn1)c1cc2ccccc2nn1	300
O=C(Oc1ncnc2ccccc12)c1ccnc([N+](=O)[O-])n1	211
O=C(O)c1cc2cncnc2c(C(=O)c2cncnn2)c1O	0

C9H17P (±0.8 kJ/mol):

isomer	enthalpy above the lowest of these (kJ/mol)
CP(C)C1[C@H]2CCCC[C@H]12	123
CP(C)[C@H]1[C@H]2CCCC[C@H]21	11
CP(C)[C@@H]1[C@H]2CCCC[C@H]21	0

C10H13N7O4 (±1.3 kJ/mol):

isomer	enthalpy above the lowest of these (kJ/mol)
O=C(c1nncnc1NO)N1COCC[C@H]2[C@H]1N2/C=N/O	92
O=C(c1nncnc1NO)N1COCC[C@H]2[C@H]1N2/C=N\O	86
O=C(c1nncnc1NO)N1COCC[C@H]2[C@@H]1N2/C=N\O	3
O=C(c1nncnc1NO)N1COCC[C@H]2[C@@H]1N2/C=N/O	0

C16H22O2S (±1.2 kJ/mol):

isomer	enthalpy above the lowest of these (kJ/mol)
Cc1cc(O)cc(O[C@]23CCCC[C@@H]2CCSC3)c1	15
Cc1cc(O)cc(O[C@]23CCCC[C@H]2CCSC3)c1	0

C10H12OS (±0.9 kJ/mol):

isomer	enthalpy above the lowest of these (kJ/mol)
CC/C=C\C(=O)Cc1cccs1	8
CC/C=C/C(=O)Cc1cccs1	0

C6H11NO2S (±1.9 kJ/mol):

isomer	enthalpy above the lowest of these (kJ/mol)
C=CCC(=N)OC[S@](C)=O	153
CSCOC(=N)C[C@H]1CO1	144
CSCOCOCCC#N	85
O=C(NCC1CC1)OCS	18
O=C(NCS)OCC1CC1	15
C=CCNC(=O)OCSC	7
C=CCOC(=O)NCSC	4
CC(=O)CCC(=N)OCS	0

C6H8N2O3 (±0.9 kJ/mol):

isomer	enthalpy above the lowest of these (kJ/mol)
N#C[C@](O)(C[C@@H]1CO1)C(N)=O	1
N#C[C@](O)(C[C@H]1CO1)C(N)=O	0